Computed geometry and vibrations (isolated molecules, Å, at the energy minimum)

**O=C(OCS)[C@H](O)C1CC1, C6H10O3S**

Vibrational wavenumbers, cm⁻¹: 42, 49, 87, 110, 170, 231, 257, 298, 342, 362, 378, 409, 492, 599, 663, 727, 760, 791, 813, 819, 850, 916, 972, 990, 1015, 1054, 1067, 1087, 1088, 1139, 1178, 1205, 1224, 1244, 1301, 1303, 1349, 1368, 1399, 1454, 1464, 1474, 1515, 1779, 2715, 3048, 3111, 3151, 3156, 3184, 3185, 3240, 3254, 3749
Zero-point energy: 99.5 kcal/mol
Entropy at 298.15 K (vibrations below 60 cm^-1 counted as 60): 431.1 J/(mol K)
Rotational constants (GHz): 2.013, 0.669, 0.589

20
O=C(OCS)[C@H](O)C1CC1 C6H10O3S
O -1.342 -1.433 0.451
C -0.237 -0.973 0.616
O 0.897 -1.604 0.301
C 0.724 -2.879 -0.332
S 0.266 -2.770 -2.064
C 0.008 0.413 1.171
O -1.198 0.920 1.680
C 0.576 1.284 0.066
C 0.287 2.753 0.072
C -0.353 1.863 -0.959
H -0.012 -3.457 0.217
H 1.698 -3.352 -0.288
H -1.024 -2.500 -1.841
H 0.737 0.338 1.982
H -1.889 0.306 1.404
H 1.552 0.971 -0.276
H -0.354 3.120 0.858
H 1.076 3.418 -0.244
H -0.005 1.918 -1.978
H -1.408 1.665 -0.837

**C=C(C)C1=CCC[C@H]1c1ccc(Cl)cc1, C14H15Cl**

Vibrational wavenumbers, cm⁻¹: 28, 45, 61, 100, 115, 178, 199, 210, 230, 256, 328, 333, 364, 403, 415, 442, 491, 531, 582, 598, 640, 641, 710, 740, 746, 802, 838, 841, 848, 876, 897, 911, 936, 956, 963, 979, 984, 1026, 1034, 1048, 1057, 1069, 1114, 1120, 1123, 1164, 1197, 1213, 1228, 1272, 1276, 1301, 1318, 1328, 1342, 1360, 1392, 1420, 1441, 1447, 1487, 1489, 1503, 1505, 1529, 1619, 1644, 1644, 1683, 3020, 3034, 3046, 3060, 3081, 3096, 3114, 3130, 3152, 3171, 3181, 3197, 3208, 3210, 3241
Zero-point energy: 156.6 kcal/mol
Entropy at 298.15 K (vibrations below 60 cm^-1 counted as 60): 492.4 J/(mol K)
Rotational constants (GHz): 1.007, 0.288, 0.263

30
C=C(C)C1=CCC[C@H]1c1ccc(Cl)cc1 C14H15Cl
C 2.451 -1.012 -0.084
C 1.356 -1.783 -0.172
C 1.388 -3.229 0.233
C 0.086 -1.245 -0.657
C -1.082 -1.906 -0.713
C -2.204 -1.046 -1.219
C -1.457 0.146 -1.837
C -0.087 0.189 -1.117
C -0.068 1.188 0.021
C -0.588 0.881 1.278
C -0.611 1.827 2.296
C -0.104 3.096 2.055
Cl -0.123 4.279 3.321
C 0.424 3.429 0.816
C 0.436 2.471 -0.190
H 3.386 -1.417 0.276
H 2.433 0.035 -0.352
H 1.074 -3.872 -0.590
H 0.710 -3.413 1.067
H 2.391 -3.521 0.537
H -1.222 -2.931 -0.397
H -2.851 -0.735 -0.393
H -2.839 -1.557 -1.942
H -1.996 1.087 -1.749
H -1.289 -0.051 -2.896
H 0.699 0.473 -1.819
H -0.969 -0.114 1.469
H -1.012 1.585 3.270
H 0.820 4.419 0.646
H 0.848 2.727 -1.159

**NC(=O)[C@H]1C[C@H]2CO[C@H]2S[C@@H]2C[C@@H]21, C9H13NO2S**

Vibrational wavenumbers, cm⁻¹: 35, 77, 89, 149, 167, 195, 244, 258, 277, 318, 346, 377, 405, 448, 525, 548, 581, 619, 683, 702, 726, 799, 845, 862, 879, 910, 939, 951, 974, 979, 987, 1026, 1064, 1070, 1085, 1103, 1130, 1140, 1147, 1169, 1195, 1221, 1238, 1250, 1261, 1278, 1301, 1320, 1332, 1355, 1361, 1388, 1412, 1433, 1490, 1501, 1526, 1618, 1759, 2988, 3031, 3040, 3042, 3083, 3107, 3113, 3135, 3140, 3184, 3230, 3610, 3751
Zero-point energy: 135.1 kcal/mol
Entropy at 298.15 K (vibrations below 60 cm^-1 counted as 60): 453.0 J/(mol K)
Rotational constants (GHz): 1.104, 0.584, 0.423

26
NC(=O)[C@H]1C[C@H]2CO[C@H]2S[C@@H]2C[C@@H]21 C9H13NO2S
N 0.222 2.824 -1.720
C -0.633 2.216 -0.860
O -1.710 2.701 -0.567
C -0.121 0.915 -0.243
C -1.275 0.020 0.214
C -1.051 -0.682 1.548
C -1.706 -2.072 1.595
O -0.428 -2.710 1.344
C 0.232 -1.507 1.776
S 1.855 -1.175 1.118
C 1.627 -0.975 -0.628
C 2.258 0.260 -1.234
C 0.764 0.125 -1.176
H -0.052 3.701 -2.122
H 1.091 2.401 -1.981
H 0.469 1.226 0.625
H -1.450 -0.730 -0.561
H -2.181 0.619 0.296
H -1.278 -0.008 2.373
H -2.091 -2.353 2.576
H -2.432 -2.303 0.818
H 0.444 -1.565 2.851
H 1.678 -1.888 -1.202
H 2.753 0.151 -2.188
H 2.731 0.938 -0.537
H 0.283 -0.132 -2.113

**NC(=O)[C@H]1C[C@@H]2CO[C@H]2S[C@@H]2C[C@H]21, C9H13NO2S**

Vibrational wavenumbers, cm⁻¹: 37, 90, 101, 139, 155, 176, 251, 280, 295, 308, 347, 355, 372, 421, 439, 525, 580, 644, 688, 717, 734, 758, 826, 837, 900, 926, 934, 960, 987, 1002, 1027, 1053, 1064, 1074, 1076, 1101, 1111, 1149, 1151, 1158, 1174, 1195, 1254, 1265, 1278, 1298, 1312, 1318, 1331, 1334, 1360, 1394, 1409, 1448, 1479, 1491, 1526, 1627, 1760, 3006, 3024, 3027, 3036, 3089, 3116, 3129, 3144, 3146, 3158, 3238, 3607, 3749
Zero-point energy: 135.0 kcal/mol
Entropy at 298.15 K (vibrations below 60 cm^-1 counted as 60): 453.3 J/(mol K)
Rotational constants (GHz): 1.150, 0.609, 0.461

26
NC(=O)[C@H]1C[C@@H]2CO[C@H]2S[C@@H]2C[C@H]21 C9H13NO2S
N 2.838 0.785 1.304
C 1.481 0.710 1.306
O 0.786 1.601 1.757
C 0.914 -0.557 0.685
C -0.547 -0.797 1.121
C -1.554 0.032 0.340
C -3.065 -0.152 0.540
O -3.284 -0.072 -0.891
C -1.897 -0.352 -1.106
S -1.077 0.575 -2.452
C 0.415 0.743 -1.498
C 1.794 0.227 -1.817
C 0.924 -0.503 -0.832
H 3.406 0.050 0.929
H 3.273 1.608 1.676
H 1.527 -1.395 1.029
H -0.644 -0.581 2.186
H -0.777 -1.857 0.979
H -1.312 1.089 0.403
H -3.606 0.623 1.077
H -3.340 -1.141 0.918
H -1.767 -1.422 -1.299
H 0.432 1.624 -0.870
H 2.605 0.851 -1.471
H 1.961 -0.276 -2.757
H 0.516 -1.411 -1.259

**Nc1cc(O)cc(N[C@H]2CC[C@H](C(F)(F)F)CN2)c1, C12H16F3N3O**

Vibrational wavenumbers, cm⁻¹: 24, 39, 41, 79, 102, 150, 183, 212, 214, 225, 234, 257, 284, 288, 322, 325, 341, 365, 402, 450, 462, 494, 514, 522, 545, 560, 570, 580, 584, 617, 638, 650, 686, 701, 718, 791, 803, 814, 825, 828, 886, 918, 952, 988, 1006, 1012, 1030, 1039, 1077, 1121, 1128, 1134, 1154, 1163, 1175, 1194, 1198, 1210, 1235, 1247, 1260, 1288, 1304, 1320, 1336, 1341, 1353, 1361, 1371, 1389, 1411, 1415, 1441, 1473, 1487, 1502, 1511, 1516, 1534, 1567, 1657, 1668, 1678, 2956, 2956, 3035, 3043, 3071, 3103, 3105, 3108, 3167, 3189, 3198, 3518, 3570, 3573, 3673, 3845
Zero-point energy: 178.1 kcal/mol
Entropy at 298.15 K (vibrations below 60 cm^-1 counted as 60): 551.7 J/(mol K)
Rotational constants (GHz): 0.929, 0.139, 0.130

35
Nc1cc(O)cc(N[C@H]2CC[C@H](C(F)(F)F)CN2)c1 C12H16F3N3O
N 4.015 -1.580 0.414
C 3.280 -0.991 -0.616
C 3.749 -1.051 -1.927
C 3.033 -0.404 -2.928
O 3.441 -0.432 -4.229
C 1.869 0.293 -2.652
C 1.405 0.357 -1.336
N 0.261 1.113 -1.071
C -0.536 0.841 0.094
C -1.651 1.864 0.216
C -2.518 1.578 1.437
C -3.017 0.135 1.413
C -3.823 -0.184 2.646
F -4.296 -1.438 2.619
F -3.103 -0.065 3.772
F -4.879 0.630 2.771
C -1.844 -0.827 1.258
N -1.139 -0.490 0.029
C 2.108 -0.293 -0.319
H 3.472 -1.814 1.228
H 4.591 -2.352 0.123
H 4.661 -1.587 -2.159
H 4.256 -0.935 -4.287
H 1.342 0.789 -3.455
H -0.306 1.248 -1.894
H 0.113 0.941 0.977
H -2.258 1.815 -0.692
H -1.217 2.861 0.281
H -1.928 1.733 2.344
H -3.359 2.269 1.477
H -3.690 -0.007 0.566
H -2.199 -1.853 1.191
H -1.201 -0.747 2.148
H -0.411 -1.171 -0.151
H 1.776 -0.244 0.708

**Nc1cc(O)cc(N[C@H]2CC[C@@H](C(F)(F)F)CN2)c1, C12H16F3N3O**

Vibrational wavenumbers, cm⁻¹: 20, 32, 48, 72, 106, 165, 171, 199, 217, 236, 249, 282, 299, 308, 321, 337, 354, 360, 397, 455, 463, 500, 516, 520, 552, 561, 566, 575, 590, 620, 649, 668, 687, 707, 723, 788, 790, 814, 827, 830, 884, 923, 926, 968, 993, 1008, 1026, 1030, 1062, 1091, 1125, 1129, 1142, 1172, 1177, 1186, 1204, 1208, 1219, 1222, 1262, 1289, 1306, 1318, 1321, 1343, 1354, 1370, 1381, 1390, 1410, 1415, 1438, 1466, 1486, 1508, 1514, 1524, 1551, 1557, 1657, 1662, 1682, 2978, 3038, 3060, 3067, 3080, 3101, 3108, 3115, 3163, 3181, 3202, 3528, 3572, 3595, 3676, 3846
Zero-point energy: 178.4 kcal/mol
Entropy at 298.15 K (vibrations below 60 cm^-1 counted as 60): 548.9 J/(mol K)
Rotational constants (GHz): 0.703, 0.175, 0.161

35
Nc1cc(O)cc(N[C@H]2CC[C@@H](C(F)(F)F)CN2)c1 C12H16F3N3O
N -1.307 -1.771 -4.107
C -1.505 -0.793 -3.135
C -1.964 0.471 -3.507
C -2.096 1.446 -2.533
O -2.553 2.665 -2.942
C -1.781 1.202 -1.200
C -1.324 -0.068 -0.832
N -1.044 -0.376 0.498
C -0.564 0.666 1.399
C -0.266 0.054 2.762
C 0.994 -0.808 2.741
C 2.161 -0.016 2.157
C 3.406 -0.860 2.077
F 3.770 -1.319 3.282
F 4.446 -0.169 1.591
F 3.246 -1.931 1.284
C 1.788 0.550 0.791
N 0.615 1.401 0.953
C -1.182 -1.057 -1.806
H -1.345 -2.716 -3.763
H -1.867 -1.654 -4.935
H -2.208 0.703 -4.533
H -2.620 3.242 -2.179
H -1.927 1.981 -0.464
H -0.551 -1.249 0.590
H -1.365 1.395 1.512
H -0.125 0.874 3.466
H -1.124 -0.531 3.090
H 0.839 -1.709 2.141
H 1.230 -1.144 3.749
H 2.401 0.819 2.818
H 2.601 1.158 0.399
H 1.622 -0.276 0.087
H 0.411 1.856 0.072
H -0.815 -2.037 -1.525